Heats of reaction, computed (isolated molecules, 298.15 K, ±3 kJ/mol):

reaction: heat of reaction (kJ/mol); Gibbs energy of reaction (kJ/mol)
CSc1cncc(N)c1 + O[N+](=O)[O-] ⇌ CSc1cncc(N)c1[N+](=O)[O-] + O: -107; -100
CSc1cncc(N)c1 + ClCl ⇌ CSc1cncc(N)c1Cl + Cl: -122; -120